## Deprotonation enthalpies (computed, isolated molecules, 298.15 K, machine-learned potential, ±0.5 kcal/mol)

### C#CC(=CCC)C1CC1

{"ion_formed": "[C-]#CC(=CCC)C1CC1", "atom": "C", "deprotonation_enthalpy_kcal_per_mol": 373.3}

### C#CC(=COC(C)=O)C1CC1

{"ion_formed": "C#CC(=COC([CH2-])=O)C1CC1", "atom": "C", "deprotonation_enthalpy_kcal_per_mol": 358.2}
{"ion_formed": "[C-]#CC(=COC(C)=O)C1CC1", "atom": "C", "deprotonation_enthalpy_kcal_per_mol": 367.9}

### C#CC=C(C#CC)C1CC1

{"ion_formed": "[C-]#CC=C(C#CC)C1CC1", "atom": "C", "deprotonation_enthalpy_kcal_per_mol": 369.8}

### C#CC=C(c1ccc(F)cc1)C1CC1

{"ion_formed": "[C-]#CC=C(c1ccc(F)cc1)C1CC1", "atom": "C", "deprotonation_enthalpy_kcal_per_mol": 366.0}

### C#CCC(=CCC(C)=O)C1CC1

{"ion_formed": "C#CCC(=C[CH-]C(C)=O)C1CC1", "atom": "C", "deprotonation_enthalpy_kcal_per_mol": 349.1}
{"ion_formed": "C#CCC(=CCC([CH2-])=O)C1CC1", "atom": "C", "deprotonation_enthalpy_kcal_per_mol": 361.6}
{"ion_formed": "[C-]#CCC(=CCC(C)=O)C1CC1", "atom": "C", "deprotonation_enthalpy_kcal_per_mol": 370.6}

### C#CCC(=CSC)C1CC1

{"ion_formed": "[C-]#CCC(=CSC)C1CC1", "atom": "C", "deprotonation_enthalpy_kcal_per_mol": 375.2}